**Car of single atoms of F and Li, Li22F4, calculated**

Start (Å):
Li -5.67 -0.07 -0.03
Li -3.98 -0.01 -0.09
Li -2.31 -0.05 0.03
Li -0.64 -0.05 -0.01
Li 0.97 0.02 -0.02
Li 2.67 0.05 -0.01
Li 4.49 0.06 -0.05
Li 5.76 0.37 -0.01
Li 5.62 1.97 0.02
Li 4.35 2.22 -0.05
Li 2.71 2.48 0.02
Li 2.05 3.88 0.01
Li 0.65 4.57 0.05
Li -1.01 4.65 -0.11
Li -2.53 4.15 0.03
Li -3.29 2.77 0.02
Li -4.64 2.36 0.04
Li -5.76 1.69 0.11
F -1.75 -1.62 0.00
F -5.00 -1.67 -0.12
F -4.19 -3.08 0.00
F -2.57 -3.14 0.13
Li 4.96 -1.72 0.01
Li 1.82 -1.70 -0.02
Li 2.60 -3.05 -0.04
Li 4.31 -3.09 0.04

Relaxed: Li22F4
Energy released: 6442 kJ/mol, ±2%

Heated to 2200 K, 1.5 ps at each temperature: Li9F, Li5F, Li3F, Li2F, Li2 and Li

* * *

**Cube of single atoms of F and Li, Li9F9**

Start (Å):
Li 1.96 -0.06 -0.07
F 3.94 0.00 0.06
Li 4.28 1.81 -0.09
F 4.27 3.70 -0.01
Li 2.61 4.11 -0.01
F 0.67 4.18 -0.06
Li 0.05 2.98 -0.06
F 0.02 0.02 3.08
Li 2.76 0.04 4.20
F 4.30 0.61 4.27
Li 4.29 2.77 4.16
F 3.87 4.19 4.19
Li 1.73 4.11 4.23
F -0.02 3.99 4.25
Li -0.01 2.02 4.21
F 4.10 0.03 2.11
Li 4.13 4.21 2.07
F -0.03 4.16 1.99

Relaxed: Li9F9
Energy released: 1891 kJ/mol, ±2%

* * *

**Pair of linked rings of single atoms of Be and O, Be14O10**

Start (Å):
Be (2.69, -0.01, 0.03); Be (2.17, 1.27, -0.06); Be (1.33, 2.26, -0.09); O (0.04, 2.63, 0.01); Be (-1.30, 2.45, 0.05); Be (-2.27, 1.18, -0.03); Be (-2.59, -0.01, -0.01); O (-2.30, -1.31, 0.02); Be (-1.45, -2.37, 0.06); O (-0.02, -2.52, 0.06); O (1.30, -2.30, 0.03); O (2.28, -1.34, -0.02); O (5.40, 0.07, -0.02); O (4.96, -0.04, 1.29); Be (4.09, 0.13, 2.30); O (2.69, -0.03, 2.67); Be (1.39, 0.02, 2.43); Be (0.41, -0.07, 1.43); Be (0.18, 0.06, -0.01); Be (0.48, -0.03, -1.23); Be (1.39, 0.01, -2.34); O (2.77, 0.04, -2.51); O (4.01, -0.02, -2.21); Be (5.01, -0.14, -1.35)

Relaxed: Be14O10
Energy released: 4506 kJ/mol, ±2%

Heated to 2200 K, 1.5 ps at each temperature: Be10O8 and 2 Be2O